Reaction enthalpies from bond strengths, computed (gas phase, 298.15 K, bond dissociation enthalpies in kcal/mol, machine-learned potential, ±0.5 kcal/mol)

Cc1nc(C#N)c[nH]1 + OO -> Cc1nc(O)c[nH]1 + N#CO; broken C-C in Cc1nc(C#N)c[nH]1 138.8, O-O in OO 50.1; formed C-O in Cc1nc(O)c[nH]1 117.0, C-O in N#CO 117.6; ΔH 188.9 - 234.6 = -45.7 kcal/mol